Computed vibrations (gas phase, harmonic)

CCc1cc(SC)ccc1/C=C\c1nc(N)nn1C(C)(C)B(O)O, C16H23BN4O2S:

Vibrational wavenumbers, cm⁻¹: 12, 19, 27, 36, 44, 55, 75, 91, 102, 111, 131, 155, 182, 186, 192, 221, 230, 250, 252, 264, 272, 284, 286, 304, 306, 319, 324, 342, 357, 385, 422, 447, 448, 473, 500, 538, 557, 571, 580, 596, 609, 624, 648, 678, 698, 723, 750, 754, 760, 773, 780, 800, 812, 834, 877, 883, 893, 907, 937, 953, 966, 975, 989, 993, 995, 1030, 1033, 1066, 1081, 1090, 1108, 1117, 1133, 1155, 1162, 1174, 1192, 1204, 1216, 1248, 1263, 1272, 1283, 1320, 1323, 1355, 1361, 1392, 1399, 1402, 1411, 1416, 1431, 1436, 1463, 1477, 1489, 1492, 1495, 1498, 1501, 1504, 1512, 1516, 1517, 1524, 1549, 1587, 1598, 1644, 1657, 1687, 3037, 3042, 3044, 3045, 3051, 3089, 3114, 3117, 3120, 3121, 3133, 3135, 3142, 3148, 3158, 3159, 3178, 3189, 3214, 3465, 3579, 3689, 3858
Zero-point energy: 1011.8 kJ/mol
Entropy at 298.15 K (vibrations below 60 cm^-1 counted as 60): 701.7 J/(mol K)
Rotational constants (GHz): 0.333, 0.117, 0.103

CCc1cc(SCCO)c(S(=O)(=O)NC(=O)OC)c(O)n1, C11H16N2O6S2:

Vibrational wavenumbers, cm⁻¹: 28, 34, 38, 46, 53, 55, 77, 106, 122, 139, 143, 157, 172, 195, 200, 217, 241, 244, 268, 280, 294, 324, 338, 355, 385, 394, 417, 438, 469, 509, 534, 566, 582, 589, 598, 624, 673, 681, 704, 715, 724, 778, 787, 801, 843, 851, 866, 869, 950, 971, 973, 1032, 1035, 1075, 1094, 1108, 1110, 1122, 1180, 1189, 1190, 1198, 1228, 1244, 1255, 1278, 1313, 1321, 1329, 1344, 1374, 1377, 1408, 1411, 1416, 1432, 1446, 1449, 1485, 1490, 1499, 1501, 1505, 1509, 1513, 1525, 1584, 1623, 1823, 3028, 3043, 3056, 3061, 3074, 3081, 3102, 3123, 3128, 3136, 3162, 3191, 3202, 3584, 3602, 3761
Zero-point energy: 746.2 kJ/mol
Entropy at 298.15 K (vibrations below 60 cm^-1 counted as 60): 652.3 J/(mol K)
Rotational constants (GHz): 0.290, 0.262, 0.189

CCc1cc([N+](=O)[O-])ccc1Cl, C8H8ClNO2:

Vibrational wavenumbers, cm⁻¹: 45, 70, 97, 130, 191, 214, 255, 287, 317, 339, 395, 461, 519, 542, 573, 588, 704, 733, 758, 798, 810, 850, 916, 932, 983, 1001, 1062, 1094, 1094, 1128, 1154, 1231, 1267, 1295, 1342, 1359, 1385, 1414, 1445, 1495, 1506, 1508, 1515, 1587, 1625, 1659, 3044, 3060, 3103, 3126, 3129, 3214, 3217, 3240
Zero-point energy: 393.6 kJ/mol
Entropy at 298.15 K (vibrations below 60 cm^-1 counted as 60): 436.2 J/(mol K)
Rotational constants (GHz): 1.550, 0.496, 0.389